## Calculated geometry (gas phase, Å, at the energy minimum)

36
C19H13N3O
H 1.237 2.609 1.260
H -3.746 -3.804 0.698
C -1.718 -3.155 0.837
H -2.663 1.629 0.558
C -1.334 -0.759 0.760
C 3.214 2.980 0.447
H -5.079 1.915 0.282
C -3.308 0.766 0.518
H 6.020 1.222 -2.022
N 2.753 -0.685 -1.402
C 2.028 2.231 0.636
H -6.587 -0.056 0.234
C 2.942 0.523 -0.816
C 4.116 1.288 -0.991
O -0.589 1.403 1.465
C 5.086 0.713 -1.824
C -0.375 0.388 0.827
C -3.067 -2.961 0.714
C -5.000 -1.459 0.460
C 1.880 1.012 0.014
H 0.851 -0.659 -0.450
H 0.213 -2.212 0.966
C 4.241 2.539 -0.342
C -5.521 -0.198 0.346
C -2.739 -0.528 0.639
H 5.140 3.124 -0.478
N 0.774 0.178 0.110
C 4.818 -0.512 -2.381
N 3.669 -1.201 -2.172
C -4.663 0.922 0.372
H 3.297 3.934 0.949
H -5.646 -2.327 0.438
C -3.605 -1.655 0.606
H 5.522 -1.010 -3.031
C -0.850 -2.045 0.852
H -1.311 -4.152 0.924

Structure: O=C(Nc1cccc2ccnnc12)c1cccc2ccccc12

36
C14H13N5O3S
H 2.033 -2.145 0.380
N -2.723 -3.869 3.185
H 0.171 3.902 0.492
H -2.711 0.300 0.716
N -3.536 -2.896 2.679
H -0.823 3.723 -0.949
C 1.845 1.353 -2.376
C 0.183 -1.079 0.194
C 1.163 2.981 -1.122
S 2.059 4.499 -1.576
N -0.697 2.032 0.266
C -0.102 3.214 -0.308
N 3.452 0.264 -1.311
C -1.148 -0.968 0.558
C 0.503 -3.060 1.554
N -1.987 0.029 0.071
O 0.825 2.236 -2.348
H -3.756 -1.284 1.500
O 2.209 0.376 -3.217
O 2.092 2.200 -0.340
C -1.680 -1.956 1.440
H 0.631 -0.355 -0.471
H -2.233 1.717 -1.086
C -1.422 1.144 -0.638
H -0.819 0.746 -1.456
H -0.001 1.513 0.788
C 2.563 1.299 -1.267
H 1.127 -3.850 1.948
H 3.709 -1.060 -2.975
C 0.996 -2.118 0.687
C -1.467 -3.899 2.820
C 3.212 -0.243 -2.486
H 1.097 4.937 -2.396
C -0.852 -2.976 1.933
H -0.878 -4.702 3.248
C -3.033 -2.003 1.863

Structure: S[C@]1(CNCNc2cccc3cnncc23)Oc2ncoc2O1

42
C18H19N3O2
H -3.763 -1.241 -0.968
C -2.595 -1.784 0.794
H -1.672 0.951 -2.112
H -2.889 -1.937 1.830
C 1.164 0.463 3.226
H -3.273 0.890 0.935
N -3.080 0.460 0.038
O 1.028 0.167 -0.815
C 0.770 0.000 -3.148
C -0.080 -0.057 -4.253
H 3.748 -0.173 -4.763
C 0.252 0.103 -1.753
C -3.625 -0.902 0.060
C -1.287 -0.981 0.759
H 3.413 2.016 5.868
H -0.215 -0.198 -6.388
H -1.152 -0.023 -4.121
H 4.099 1.819 3.485
H -4.602 -0.902 0.537
C -1.243 0.128 -1.537
N 2.365 0.919 2.866
H 2.797 0.006 -2.473
C 2.154 -0.041 -3.340
O -1.569 -0.559 3.117
H -0.302 0.138 4.764
H -1.669 -0.789 -1.954
C 0.447 -0.155 -5.536
C 2.677 -0.140 -4.619
H 0.931 -0.028 1.266
H -1.131 1.174 0.317
C 2.751 1.570 5.142
C 0.677 0.521 4.535
C 1.497 1.087 5.498
C -0.835 -0.544 2.144
N 0.453 -0.089 2.158
H -2.481 -2.757 0.320
H -0.472 -1.534 0.294
H 1.154 1.148 6.521
C 1.824 -0.198 -5.719
C -1.632 0.289 -0.075
C 3.133 1.459 3.814
H 2.233 -0.275 -6.717

Structure: O=C(C[C@H]1NCC[C@@H]1C(=O)Nc1ccccn1)c1ccccc1